## Calculated isomers of C13H15N5O (isolated molecules, 298.15 K, from a machine-learned potential, ±1.2 kJ/mol)

isomer                                    enthalpy above the lowest of these (kJ/mol)
N[C@@H](/N=C/[C@@H]1CCc2ccccc2C1)c1nnno1  0
N[C@@H](/N=C/[C@H]1CCc2ccccc2C1)c1nnno1   0
N[C@@H](/N=C\[C@@H]1CCc2ccccc2C1)c1nnno1  10
N[C@@H](/N=C\[C@H]1CCc2ccccc2C1)c1nnno1   12